# Bond lengths and angles of Cc1cccc(OS(=O)(=O)O)c1, computed (gas phase, atoms numbered as in the SMILES, hydrogens last)

| bond | length (Å) |
| --- | --- |
| C1-C2 | 1.502 |
| C2:C3 | 1.395 |
| C3:C4 | 1.390 |
| C4:C5 | 1.390 |
| C5:C6 | 1.384 |
| C6-O7 | 1.406 |
| O7-S8 | 1.578 |
| S8=O9 | 1.418 |
| S8=O10 | 1.405 |
| S8-O11 | 1.577 |
| C6:C12 | 1.384 |
| C12:C2 | 1.394 |

| angle | value (degrees) |
| --- | --- |
| C1-C2-C3 | 121.1 |
| C1-C2-C12 | 120.2 |
| C3-C2-C12 | 118.7 |
| C2-C3-C4 | 121.1 |
| C3-C4-C5 | 120.3 |
| C4-C5-C6 | 117.9 |
| C5-C6-O7 | 117.8 |
| C5-C6-C12 | 122.7 |
| O7-C6-C12 | 119.5 |
| C6-O7-S8 | 117.7 |
| O7-S8-O9 | 109.7 |
| O7-S8-O10 | 105.1 |
| O7-S8-O11 | 101.9 |
| O9-S8-O10 | 123.1 |